# Conformers (calculated, isolated molecules, atoms numbered as in the SMILES, hydrogens last, from a machine-learned potential, ±0.1 kcal/mol)

## O=C(Cc1[nH]nnc1[C@@H](/C=N/O)c1conn1)c1nccnn1

conformer	shape	relative energy (kcal/mol)
1	O1-C2-C3-C4 1°; C2-C3-C4-N5 -3°; N7-C8-C9-C10 -97°; C8-C9-C10-N11 -107°; C10-N11-O12-H29 175°; hydrogen bond N5-H···O1 2.09 Å	0.00
2	O1-C2-C3-C4 -102°; C2-C3-C4-N5 66°; N7-C8-C9-C10 -31°; C8-C9-C10-N11 130°; C10-N11-O12-H29 179°	0.22
3	O1-C2-C3-C4 1°; C2-C3-C4-N5 -4°; N7-C8-C9-C10 127°; C8-C9-C10-N11 124°; C10-N11-O12-H29 -179°; hydrogen bond N5-H···O1 2.07 Å	0.41
4	O1-C2-C3-C4 104°; C2-C3-C4-N5 101°; N7-C8-C9-C10 19°; C8-C9-C10-N11 -126°; C10-N11-O12-H29 -178°	0.82

## O=C(Cc1[nH]nnc1[C@@H](/C=N\O)c1conn1)c1nccnn1

conformer	shape	relative energy (kcal/mol)
1	O1-C2-C3-C4 4°; C2-C3-C4-N5 -12°; N7-C8-C9-C10 -112°; C8-C9-C10-N11 -109°; C10-N11-O12-H29 -175°; hydrogen bond N5-H···O1 2.10 Å	0.00
2	O1-C2-C3-C4 -113°; C2-C3-C4-N5 -89°; N7-C8-C9-C10 133°; C8-C9-C10-N11 -82°; C10-N11-O12-H29 -179°	0.08
3	O1-C2-C3-C4 67°; C2-C3-C4-N5 -73°; N7-C8-C9-C10 139°; C8-C9-C10-N11 -68°; C10-N11-O12-H29 180°	0.15
4	O1-C2-C3-C4 22°; C2-C3-C4-N5 -122°; N7-C8-C9-C10 92°; C8-C9-C10-N11 -155°; C10-N11-O12-H29 178°	0.28
5	O1-C2-C3-C4 11°; C2-C3-C4-N5 -17°; N7-C8-C9-C10 89°; C8-C9-C10-N11 -157°; C10-N11-O12-H29 174°; hydrogen bond N5-H···O1 2.11 Å	0.40

## O=C(Cc1c(C(F)(F)F)csc1/C(=N/O)NO)[C@@H]1CC1(Cl)Cl

conformer	shape	relative energy (kcal/mol)
1	O1-C2-C3-C4 44°; C2-C3-C4-C5 78°; C4-C5-C6-F7 -177°; S11-C12-C13-N14 60°; C13-N14-O15-H26 177°; hydrogen bond O17-H···O1 1.82 Å	0.00
2	O1-C2-C3-C4 23°; C2-C3-C4-C5 84°; C4-C5-C6-F7 -52°; S11-C12-C13-N14 66°; C13-N14-O15-H26 176°; hydrogen bond O17-H···O1 1.85 Å	0.93
3	O1-C2-C3-C4 -161°; C2-C3-C4-C5 -103°; C4-C5-C6-F7 177°; S11-C12-C13-N14 140°; C13-N14-O15-H26 -173°	1.27
4	O1-C2-C3-C4 12°; C2-C3-C4-C5 106°; C4-C5-C6-F7 62°; S11-C12-C13-N14 121°; C13-N14-O15-H26 177°; hydrogen bond O17-H···O1 1.92 Å	1.94
5	O1-C2-C3-C4 129°; C2-C3-C4-C5 -87°; C4-C5-C6-F7 -64°; S11-C12-C13-N14 34°; C13-N14-O15-H26 179°	3.84

## O=C(Cc1c(C(F)(F)F)csc1/C(=N\O)NO)[C@@H]1CC1(Cl)Cl

conformer	shape	relative energy (kcal/mol)
1	O1-C2-C3-C4 -15°; C2-C3-C4-C5 -113°; C4-C5-C6-F7 58°; S11-C12-C13-N14 -131°; C13-N14-O15-H26 177°; hydrogen bond O17-H···O1 1.94 Å	0.00
2	O1-C2-C3-C4 -8°; C2-C3-C4-C5 -112°; C4-C5-C6-F7 -61°; S11-C12-C13-N14 -122°; C13-N14-O15-H26 173°; hydrogen bond O17-H···N14 2.00 Å	0.62
3	O1-C2-C3-C4 -29°; C2-C3-C4-C5 -87°; C4-C5-C6-F7 -66°; S11-C12-C13-N14 -32°; C13-N14-O15-H26 -179°; hydrogen bond N16-H···O1 2.12 Å; hydrogen bond O17-H···N14 1.94 Å	1.09
4	O1-C2-C3-C4 12°; C2-C3-C4-C5 -74°; C4-C5-C6-F7 -30°; S11-C12-C13-N14 134°; C13-N14-O15-H26 -177°	1.77
5	O1-C2-C3-C4 -168°; C2-C3-C4-C5 79°; C4-C5-C6-F7 64°; S11-C12-C13-N14 101°; C13-N14-O15-H26 -178°	1.78

## O=C(Cc1c(Cl)cccc1[C@@H](F)Nc1cn[nH]n1)c1ccsn1

conformer	shape	relative energy (kcal/mol)
1	O1-C2-C3-C4 39°; C2-C3-C4-C5 79°; C9-C10-C11-F12 125°; C10-C11-N13-C14 170°; C11-N13-C14-C15 4°; hydrogen bond N13-H···O1 2.00 Å	0.00
2	O1-C2-C3-C4 144°; C2-C3-C4-C5 -57°; C9-C10-C11-F12 -14°; C10-C11-N13-C14 151°; C11-N13-C14-C15 31°; hydrogen bond N13-H···N23 2.04 Å	0.92
3	O1-C2-C3-C4 143°; C2-C3-C4-C5 -57°; C9-C10-C11-F12 -14°; C10-C11-N13-C14 154°; C11-N13-C14-C15 27°; hydrogen bond N13-H···N23 2.05 Å	0.93
4	O1-C2-C3-C4 15°; C2-C3-C4-C5 93°; C9-C10-C11-F12 -17°; C10-C11-N13-C14 169°; C11-N13-C14-C15 152°	1.53
5	O1-C2-C3-C4 -133°; C2-C3-C4-C5 65°; C9-C10-C11-F12 -14°; C10-C11-N13-C14 168°; C11-N13-C14-C15 152°	2.37

## O=C(Cc1c[nH]c2c1CCCC2)[C@@H]1CCCc2cnnnc2C1

conformer	shape	relative energy (kcal/mol)
1	O1-C2-C3-C4 127°; C2-C3-C4-C5 103°; O1-C2-C13-C14 48°	0.00
2	O1-C2-C3-C4 128°; C2-C3-C4-C5 104°; O1-C2-C13-C14 49°	0.02
3	O1-C2-C3-C4 120°; C2-C3-C4-C5 100°; O1-C2-C13-C14 47°	0.04
4	O1-C2-C3-C4 -157°; C2-C3-C4-C5 -109°; O1-C2-C13-C14 15°	0.58
5	O1-C2-C3-C4 140°; C2-C3-C4-C5 124°; O1-C2-C13-C14 93°	1.03